Calculated bonds broken and formed (gas phase, 298.15 K, bond dissociation enthalpies in kJ/mol, machine-learned potential, ±3 kJ/mol):

C=Cc1cccc2cc(C(C)=O)[nH]c12 + Cl -> CC(=O)Cl + C=Cc1cccc2cc[nH]c12; broken C-C in C=Cc1cccc2cc(C(C)=O)[nH]c12 455, Cl-H in Cl 431; formed C-Cl in CC(=O)Cl 352, C-H in C=Cc1cccc2cc[nH]c12 496; ΔH 886 - 848 = 38 kJ/mol

C=Cc1cccc2cc(C)[nH]c12 + N -> C=Cc1cccc2cc(CN)[nH]c12 + [H][H]; broken C-H in C=Cc1cccc2cc(C)[nH]c12 364, N-H in N 449; formed C-N in C=Cc1cccc2cc(CN)[nH]c12 300, H-H in [H][H] 435; ΔH 813 - 735 = 78 kJ/mol

C=Cc1cccc2cc(C3CC3)[nH]c12 + ClCl -> Cl + C=Cc1cccc2cc(C3(Cl)CC3)[nH]c12; broken H-C in C=Cc1cccc2cc(C3CC3)[nH]c12 398, Cl-Cl in ClCl 242; formed H-Cl in Cl 431, C-Cl in C=Cc1cccc2cc(C3(Cl)CC3)[nH]c12 332; ΔH 640 - 763 = -123 kJ/mol

C=Cc1cccc2cc(CC)[nH]c12 + ClCl -> CCCl + C=Cc1cccc2cc(Cl)[nH]c12; broken C-C in C=Cc1cccc2cc(CC)[nH]c12 461, Cl-Cl in ClCl 242; formed C-Cl in CCCl 354, C-Cl in C=Cc1cccc2cc(Cl)[nH]c12 424; ΔH 703 - 778 = -75 kJ/mol

C=Cc1cccc2cc(CO)[nH]c12 + [H][H] -> C=Cc1cccc2cc[nH]c12 + CO; broken C-C in C=Cc1cccc2cc(CO)[nH]c12 450, H-H in [H][H] 435; formed C-H in C=Cc1cccc2cc[nH]c12 496, C-H in CO 402; ΔH 885 - 898 = -13 kJ/mol